Calculated geometry and vibrations (isolated molecules, Å, at the energy minimum)

C=CNC(=O)NBr, C3H5BrN2O

12
C3H5BrN2O
H 2.2044 -1.4356 1.7522
O -0.1497 -1.1935 1.7838
H -1.0541 1.5042 -2.0384
H -1.8624 -0.2257 0.3908
H -2.7693 1.0735 -1.4887
C -1.2311 0.2886 -0.3172
C 0.5670 -0.6131 0.9967
H 0.8017 0.5781 -0.6509
N 0.1287 0.1363 -0.0492
N 1.9569 -0.6170 1.2129
Br 3.1132 -0.4922 -0.2512
C -1.7053 0.9964 -1.3407

Frequencies (harmonic, cm-1): 94, 97, 127, 176, 241, 392, 448, 500, 523, 676, 697, 759, 828, 864, 935, 1013, 1076, 1230, 1278, 1318, 1335, 1440, 1558, 1712, 1769, 3162, 3228, 3269, 3575, 3631
Zero-point energy: 54.3 kcal/mol
Entropy at 298.15 K (vibrations below 60 cm^-1 counted as 60): 374.9 J/(mol K)
Rotational constants (GHz): 3.233, 0.906, 0.714

C=CNC(=O)NC(=C)C, C6H10N2O

19
C6H10N2O
C -0.8567 -0.2544 -2.5159
H 0.3117 -1.2517 2.9775
N -0.4602 -0.1095 -1.1904
H 0.4759 -0.3630 -0.9258
C -1.3522 0.2220 -0.2082
H 1.6295 -0.1069 3.2958
H 0.9715 -0.9836 -3.2898
H -1.8833 0.0310 -2.6855
O -2.5380 0.3988 -0.4078
H -0.0448 0.3527 3.6071
H 1.4506 1.2426 -0.1221
H -0.4195 -0.7703 -4.4934
C 1.5415 0.7781 0.8472
C -0.0519 -0.6934 -3.4839
H 2.5228 0.7191 1.2900
C 0.6102 -0.2045 2.9349
C 0.4882 0.3236 1.5383
N -0.8320 0.3061 1.0718
H -1.5631 0.3631 1.7600

Frequencies (harmonic, cm-1): 52, 78, 97, 138, 165, 194, 268, 353, 392, 436, 489, 512, 553, 582, 689, 696, 753, 763, 852, 876, 891, 939, 1016, 1020, 1033, 1075, 1109, 1242, 1277, 1305, 1316, 1420, 1440, 1453, 1487, 1495, 1506, 1558, 1702, 1709, 1773, 3038, 3102, 3152, 3159, 3173, 3230, 3266, 3266, 3620, 3631
Zero-point energy: 99.1 kcal/mol
Entropy at 298.15 K (vibrations below 60 cm^-1 counted as 60): 412.1 J/(mol K)
Rotational constants (GHz): 2.911, 0.961, 0.762

C=CNC(=O)NC1CC1, C6H10N2O

19
C6H10N2O
H 1.1358 -1.8357 -3.0397
C -0.6461 1.6451 1.8893
H 1.2865 2.5061 1.9461
C 0.0768 -0.6942 -1.4672
H 0.0633 3.1119 3.1970
C 0.2911 2.4646 2.3668
H 0.3341 -2.8607 -1.7584
H 0.4607 0.7197 0.3974
C -1.4332 -0.0824 0.3977
H 1.4553 -1.5579 0.0312
H -1.8471 -1.3941 -1.0343
N -0.4482 0.7780 0.8210
H -1.6441 1.5915 2.2962
H 0.0494 0.1890 -2.0956
H 2.2843 -0.5142 -1.2231
O -2.5409 -0.1262 0.8963
N -1.0572 -0.9189 -0.6314
C 0.7489 -1.9041 -2.0355
C 1.4305 -1.1172 -0.9537

Frequencies (harmonic, cm-1): 74, 88, 111, 129, 166, 234, 356, 375, 435, 497, 535, 585, 680, 696, 771, 786, 846, 849, 855, 921, 962, 1019, 1035, 1058, 1087, 1090, 1144, 1208, 1211, 1242, 1257, 1306, 1314, 1404, 1444, 1453, 1467, 1512, 1552, 1707, 1777, 3126, 3150, 3159, 3159, 3228, 3242, 3256, 3266, 3624, 3641
Zero-point energy: 100.2 kcal/mol
Entropy at 298.15 K (vibrations below 60 cm^-1 counted as 60): 399.2 J/(mol K)
Rotational constants (GHz): 2.847, 1.008, 0.771